Bond dissociation enthalpy by substituent, computed (isolated molecules, 298.15 K, from a machine-learned potential, ±0.02 eV)

| substituent | molecule | product | bond dissociation enthalpy (eV) |
| --- | --- | --- | --- |
| 4-pyridyl | COc1ccc(CCc2ccncc2)cc1 | [CH2]c1ccc(OC)cc1 + [CH2]c1ccncc1 | 2.906 |
| dimethylamino | COc1ccc(CCN(C)C)cc1 | [CH2]c1ccc(OC)cc1 + [CH2]N(C)C | 2.969 |
| amino | COc1ccc(CCN)cc1 | [CH2]c1ccc(OC)cc1 + [CH2]N | 3.060 |
| trimethylsilyl | COc1ccc(CC[Si](C)(C)C)cc1 | [CH2]c1ccc(OC)cc1 + [CH2][Si](C)(C)C | 3.226 |
| hydroxy | COc1ccc(CCO)cc1 | [CH2]c1ccc(OC)cc1 + [CH2]O | 3.266 |
| oxiranyl | COc1ccc(CCC2CO2)cc1 | [CH2]c1ccc(OC)cc1 + [CH2]C1CO1 | 3.268 |
| methyl | CCCc1ccc(OC)cc1 | [CH2]C + [CH2]c1ccc(OC)cc1 | 3.306 |
| chloro | COc1ccc(CCCl)cc1 | [CH2]c1ccc(OC)cc1 + [CH2]Cl | 3.317 |
| H | CCc1ccc(OC)cc1 | [CH3] + [CH2]c1ccc(OC)cc1 | 3.336 |
| acetoxy | COc1ccc(CCOC(C)=O)cc1 | [CH2]c1ccc(OC)cc1 + [CH2]OC(C)=O | 3.359 |
| carboxymethyl | COc1ccc(CCCC(=O)O)cc1 | [CH2]c1ccc(OC)cc1 + [CH2]CC(=O)O | 3.370 |
| chloromethyl | COc1ccc(CCCCl)cc1 | [CH2]c1ccc(OC)cc1 + [CH2]CCl | 3.376 |
| fluoromethyl | COc1ccc(CCCF)cc1 | [CH2]c1ccc(OC)cc1 + [CH2]CF | 3.402 |
| fluoro | COc1ccc(CCF)cc1 | [CH2]c1ccc(OC)cc1 + [CH2]F | 3.453 |
| difluoromethyl | COc1ccc(CCC(F)F)cc1 | [CH2]c1ccc(OC)cc1 + [CH2]C(F)F | 3.469 |